Isomers of C9H8BrN (calculated, isolated molecules, 298.15 K, ±0.2 kcal/mol):

isomer,relative enthalpy (kcal/mol)
Br/N=C\C=C/c1ccccc1,5.3
Br/N=C/C=C\c1ccccc1,2.8
Br/N=C\C=C\c1ccccc1,0.5
Br/N=C/C=C/c1ccccc1,0.0